**Bonds broken and formed, computed (isolated molecules, 298.15 K, bond dissociation enthalpies in kcal/mol, ±0.5 kcal/mol)**

Oc1cc(Cl)ccn1 + Br → Oc1nccc(Cl)c1Br + [H][H]: ΔH 17.8 kcal/mol
  broken: C-H in Oc1cc(Cl)ccn1 116.6, Br-H in Br 87.2
  formed: C-Br in Oc1nccc(Cl)c1Br 81.9, H-H in [H][H] 104.1

CCc1ccc(OC)o1 + F → CF + CCc1ccc(O)o1: ΔH 4.3 kcal/mol
  broken: C-O in CCc1ccc(OC)o1 43.3, F-H in F 136.3
  formed: C-F in CF 110.3, O-H in CCc1ccc(O)o1 65.0

O=C(O)CC1CO1 + CCl → C + O=C(O)CC1OC1Cl: ΔH -6.6 kcal/mol
  broken: H-C in O=C(O)CC1CO1 103.8, C-Cl in CCl 83.6
  formed: H-C in C 104.7, C-Cl in O=C(O)CC1OC1Cl 89.3

CCOCO + C → CCOC + CO: ΔH 14.4 kcal/mol
  broken: O-C in CCOCO 89.4, C-H in C 104.7
  formed: O-C in CCOC 83.7, C-H in CO 96.0